Distorted molecules, calculated positions (Å) and forces (eV/Å, ±0.009). Atoms in the order of the SMILES, hydrogens last

## CN(C)c1ccc(-c2ccncc2)[nH]1

Energy above the relaxed shape: 6.016 eV

{"atoms": ["C", "N", "C", "C", "C", "C", "C", "C", "C", "C", "N", "C", "C", "N", "H", "H", "H", "H", "H", "H", "H", "H", "H", "H", "H", "H", "H"],
 "positions": [[2.263, -1.067, -3.201], [2.111, -0.346, -1.756], [3.137, -1.077, -0.894], [0.695, -0.433, -1.239], [-0.344, -1.058, -1.739], [-1.362, -0.603, -0.792], [-0.848, 0.047, 0.173], [-1.456, 0.611, 1.326], [-2.684, 0.78, 1.461], [-3.397, 1.582, 2.571], [-2.673, 1.972, 3.627], [-1.275, 1.849, 3.433], [-0.742, 1.269, 2.364], [0.378, 0.14, -0.075], [1.895, -2.147, -3.009], [1.495, -0.579, -3.713], [3.115, -0.982, -3.458], [3.116, -0.527, 0.209], [2.961, -2.059, -0.837], [3.973, -0.768, -1.255], [-0.527, -1.611, -2.554], [-2.405, -1.036, -0.745], [-3.574, 0.588, 0.755], [-4.499, 1.411, 2.652], [-0.85, 2.121, 4.468], [0.396, 1.162, 2.369], [1.019, 0.916, 0.315]],
 "forces": [[-12.482, -2.007, 7.904], [-0.49, -1.66, -0.465], [-5.848, 5.226, 4.211], [6.434, -0.523, -1.943], [-3.121, 1.957, 2.842], [-5.735, -5.709, -4.791], [-3.361, 1.74, 4.1], [5.82, 0.976, 0.535], [-13.067, 2.973, 0.953], [2.841, -2.98, 0.16], [-0.248, 0.007, -1.896], [-2.927, 0.962, 3.981], [4.54, -1.292, -0.541], [9.823, 4.228, 1.16], [0.954, 1.405, -0.635], [-0.62, 0.674, -1.554], [10.899, 1.164, -3.547], [-0.121, -1.753, -2.517], [-0.445, -3.756, 0.316], [5.548, 1.174, -2.355], [-0.227, -1.792, -2.688], [1.265, 0.748, -0.314], [2.134, -0.548, 0.402], [1.052, 0.854, -0.112], [0.441, -0.284, -2.387], [-1.582, 0.205, 0.021], [-1.48, -1.992, -0.84]]}

Bond to hydrogen, length, relaxed length, force on H away from its neighbour:
C1–H15 1.157 1.098 -1.720
C1–H16 1.044 1.088 1.533
C1–H17 0.894 1.088 11.518
C3–H18 1.233 1.087 -3.032
C3–H19 0.999 1.097 3.787
C3–H20 0.962 1.088 6.085
C5–H21 1.002 1.075 3.218
C6–H22 1.130 1.076 -1.467
C9–H23 1.152 1.081 -1.803
C10–H24 1.118 1.083 -1.176
C12–H25 1.151 1.082 -2.050
C13–H26 1.143 1.080 -1.594
N14–H27 1.079 1.002 -2.614

## CC(=O)NCC(=O)OC(=O)Cc1ccco1

Energy above the relaxed shape: 6.975 eV

{"atoms": ["C", "C", "O", "N", "C", "C", "O", "O", "C", "O", "C", "C", "C", "C", "C", "O", "H", "H", "H", "H", "H", "H", "H", "H", "H", "H", "H"],
 "positions": [[-1.125, -3.928, -1.34], [-0.257, -2.879, -1.442], [1.111, -3.13, -1.785], [-0.586, -1.432, -1.348], [0.29, -0.464, -1.46], [-0.515, 0.823, -1.134], [-1.736, 0.811, -0.773], [0.297, 1.901, -1.381], [-0.154, 2.998, -0.762], [-0.081, 4.04, -1.42], [-0.434, 2.949, 0.768], [0.189, 1.982, 1.534], [0.001, 0.879, 2.123], [1.167, 0.144, 2.638], [2.217, 1.192, 2.176], [1.775, 2.167, 1.549], [-1.256, -4.538, -2.266], [-2.14, -3.618, -0.931], [-0.712, -4.748, -0.568], [-1.675, -1.54, -1.0], [1.055, -0.547, -0.659], [0.673, -0.458, -2.366], [-0.364, 4.057, 1.044], [-1.538, 2.819, 0.842], [-0.905, 0.428, 2.156], [1.419, -0.643, 3.109], [3.157, 1.235, 2.36]],
 "forces": [[-3.845, -5.039, 2.47], [11.523, 6.175, -3.028], [-7.193, 1.279, 1.933], [-8.136, -12.158, 1.495], [-0.148, 4.199, 5.188], [-2.485, -1.478, -0.023], [5.032, 0.92, -1.283], [-1.484, -2.205, 0.556], [1.073, 4.609, -0.783], [-0.721, -2.069, 2.021], [-3.315, 3.921, -2.466], [6.019, 2.612, -0.881], [1.406, -5.44, 2.926], [1.707, 11.417, -6.056], [-6.872, -6.517, 2.485], [-4.609, 2.782, -1.7], [0.127, 0.891, 0.534], [0.989, -0.45, -0.633], [-0.736, 1.984, -1.564], [3.816, 2.241, -1.059], [0.173, 0.295, -0.563], [2.339, 0.564, -4.239], [0.533, -1.554, 0.023], [0.566, -0.238, -0.044], [-2.835, -0.97, 0.22], [0.928, -5.526, 3.263], [6.151, -0.243, 1.208]]}

Bond to hydrogen, length, relaxed length, force on H away from its neighbour:
C1–H17 1.117 1.088 -0.945
C1–H18 1.137 1.087 -1.233
C1–H19 1.200 1.087 -2.616
N4–H20 1.148 1.006 -4.150
C5–H21 1.111 1.094 -0.309
C5–H22 0.984 1.092 4.819
C11–H23 1.144 1.089 -1.467
C11–H24 1.114 1.088 -0.536
C13–H25 1.013 1.076 2.976
C14–H26 0.951 1.075 6.434
C15–H27 0.959 1.073 6.251

## OCCC/C=C/c1ccccc1

Energy above the relaxed shape: 1.980 eV

{"atoms": ["O", "C", "C", "C", "C", "C", "C", "C", "C", "C", "C", "C", "H", "H", "H", "H", "H", "H", "H", "H", "H", "H", "H", "H", "H", "H"],
 "positions": [[1.006, -2.191, 1.536], [1.41, -1.562, 2.658], [2.431, -0.437, 2.357], [1.701, 0.883, 1.802], [1.048, 0.643, 0.504], [-0.365, 0.786, 0.246], [-1.005, 0.537, -0.936], [-2.273, 0.962, -1.162], [-3.013, 0.82, -2.379], [-2.338, 0.179, -3.467], [-1.059, -0.375, -3.314], [-0.372, -0.141, -2.078], [0.455, -1.611, 1.005], [0.619, -1.22, 3.289], [1.976, -2.305, 3.311], [2.803, -0.042, 3.335], [3.062, -0.671, 1.636], [0.836, 1.137, 2.522], [2.381, 1.603, 1.729], [1.655, 0.334, -0.257], [-1.012, 1.114, 1.068], [-2.776, 1.54, -0.266], [-4.014, 1.219, -2.549], [-2.888, -0.012, -4.391], [-0.595, -0.835, -4.091], [0.619, -0.61, -1.956]],
 "forces": [[-0.918, -1.421, -1.824], [3.208, 0.226, 1.864], [-4.915, 3.209, 3.829], [-4.399, -3.99, 1.786], [-5.271, 1.042, 0.617], [5.126, 0.13, 4.061], [0.755, -2.11, -5.378], [-3.983, 2.148, 1.011], [2.181, -0.682, -0.492], [-1.251, -0.054, 0.827], [-0.673, 2.623, 4.146], [-0.762, -0.517, -0.12], [0.016, 0.11, 0.09], [-0.8, 0.569, 0.328], [-0.736, 0.553, -0.919], [0.555, -0.803, -0.894], [3.471, -1.555, -2.626], [1.609, 0.016, -0.714], [2.788, 3.23, -0.093], [1.44, -0.729, -2.14], [0.434, 0.001, -0.122], [0.823, -1.207, -1.891], [0.365, -0.12, 0.404], [0.204, 0.261, 0.236], [1.263, -1.38, -1.968], [-0.532, 0.45, -0.019]]}

Bond to hydrogen, length, relaxed length, force on H away from its neighbour:
O1–H13 0.960 0.960 0.007
C2–H14 1.068 1.097 0.968
C2–H15 1.140 1.088 -1.253
C3–H16 1.118 1.092 -0.881
C3–H17 0.986 1.092 4.509
C4–H18 1.154 1.092 -1.648
C4–H19 0.993 1.093 4.258
C5–H20 1.021 1.086 2.671
C6–H21 1.096 1.087 -0.347
C8–H22 1.179 1.082 -2.380
C9–H23 1.091 1.081 -0.442
C10–H24 1.092 1.081 -0.348
C11–H25 1.015 1.081 2.709
C12–H26 1.103 1.082 -0.671

## C=C[C@@H](OC(=O)CC(=O)O)c1ccc(N)cc1

Energy above the relaxed shape: 0.828 eV

{"atoms": ["C", "C", "C", "O", "C", "O", "C", "C", "O", "O", "C", "C", "C", "C", "N", "C", "C", "H", "H", "H", "H", "H", "H", "H", "H", "H", "H", "H", "H", "H"],
 "positions": [[-0.923, 2.171, 2.6], [-1.632, 1.717, 1.569], [-1.264, 0.526, 0.736], [-1.433, 0.974, -0.649], [-1.599, 0.019, -1.553], [-1.693, -1.161, -1.282], [-1.646, 0.596, -2.943], [-1.926, -0.345, -4.11], [-2.056, 0.098, -5.217], [-2.019, -1.622, -4.044], [0.121, -0.012, 0.936], [0.316, -1.28, 1.471], [1.594, -1.781, 1.672], [2.713, -1.023, 1.323], [3.999, -1.498, 1.569], [2.519, 0.25, 0.776], [1.239, 0.746, 0.591], [-1.275, 3.013, 3.179], [0.011, 1.713, 2.891], [-2.568, 2.19, 1.298], [-1.987, -0.273, 0.899], [-2.387, 1.393, -2.971], [-0.688, 1.078, -3.136], [-1.893, -1.784, -2.889], [-0.541, -1.889, 1.725], [1.728, -2.77, 2.094], [4.712, -1.103, 0.98], [4.073, -2.501, 1.616], [3.378, 0.849, 0.504], [1.107, 1.735, 0.17]],
 "forces": [[-0.033, -0.018, -0.041], [0.025, 0.032, 0.046], [0.042, -0.022, 0.053], [-0.021, -0.12, -0.039], [0.024, 0.364, -0.081], [-0.073, -0.356, -0.43], [-0.006, -0.348, 0.121], [-0.139, 1.41, -1.973], [0.046, 1.919, -0.665], [0.649, -2.81, 6.927], [-0.032, 0.017, -0.01], [-0.008, -0.015, 0.006], [0.007, -0.018, 0.009], [0.042, 0.001, 0.009], [-0.06, -0.039, 0.006], [0.016, -0.016, 0.005], [0.012, 0.053, -0.022], [0.002, -0.006, -0.003], [-0.001, 0.0, 0.003], [-0.002, 0.002, -0.004], [-0.007, -0.003, 0.001], [-0.021, -0.038, -0.033], [0.0, -0.038, -0.027], [-0.474, 0.015, -3.851], [-0.003, -0.005, 0.0], [-0.005, 0.016, -0.008], [0.025, 0.019, -0.018], [0.0, 0.028, 0.003], [-0.007, -0.001, 0.002], [-0.001, -0.021, 0.011]]}

Bond to hydrogen, length, relaxed length, force on H away from its neighbour:
C1–H18 1.081 1.081 -0.007
C1–H19 1.080 1.080 0.000
C2–H20 1.083 1.083 0.004
C3–H21 1.090 1.090 0.007
C7–H22 1.089 1.089 -0.013
C7–H23 1.090 1.090 -0.012
O10–H24 1.173 0.978 -3.845
C12–H25 1.082 1.082 0.005
C13–H26 1.084 1.084 -0.018
N15–H27 1.006 1.006 0.036
N15–H28 1.007 1.007 -0.028
C16–H29 1.082 1.082 -0.007
C17–H30 1.083 1.083 -0.023

## CC/C=C\N=[N+]=[N-]

Energy above the relaxed shape: 2.642 eV

{"atoms": ["C", "C", "C", "C", "N", "N", "N", "H", "H", "H", "H", "H", "H", "H"],
 "positions": [[0.829, -1.988, 0.037], [0.353, -0.728, 0.905], [0.664, 0.472, 0.159], [-0.037, 1.339, -0.254], [-1.571, 1.142, -0.168], [-2.235, 2.264, -0.718], [-2.688, 3.16, -1.216], [0.516, -2.987, 0.574], [1.905, -1.991, 0.074], [0.262, -2.096, -0.872], [0.839, -0.662, 1.812], [-0.726, -0.841, 0.95], [1.735, 0.626, -0.023], [0.255, 2.406, -0.887]],
 "forces": [[-1.333, -1.347, 3.445], [-1.577, -2.492, -3.231], [8.458, -6.437, 3.192], [-9.292, 11.549, -6.335], [-0.974, 3.637, -1.57], [3.9, -3.894, 1.872], [-0.662, 0.203, -0.059], [0.62, 1.866, -0.532], [0.353, -0.105, -1.031], [0.579, 0.601, -0.705], [0.73, -0.355, 2.089], [-0.052, 0.176, 0.751], [-0.196, -0.048, 0.141], [-0.556, -3.358, 1.971]]}

Bond to hydrogen, length, relaxed length, force on H away from its neighbour:
C1–H8 1.177 1.089 -1.992
C1–H9 1.077 1.090 0.318
C1–H10 1.077 1.090 0.230
C2–H11 1.031 1.094 2.159
C2–H12 1.086 1.088 0.064
C3–H13 1.097 1.082 -0.221
C4–H14 1.275 1.082 -3.917

## O=c1ccn(C2CC2)cc1

Energy above the relaxed shape: 3.064 eV

{"atoms": ["O", "C", "C", "C", "N", "C", "C", "C", "C", "C", "H", "H", "H", "H", "H", "H", "H", "H", "H"],
 "positions": [[-1.666, -3.324, 1.646], [-1.115, -2.366, 1.111], [0.045, -1.69, 1.678], [0.365, -0.791, 0.939], [0.148, -0.129, -0.122], [0.882, 0.887, -0.821], [0.15, 2.119, -1.253], [1.138, 2.185, -0.121], [-0.927, -0.738, -0.714], [-1.559, -1.795, -0.156], [0.441, -2.05, 2.616], [1.486, -0.124, 1.459], [1.656, 0.511, -1.476], [0.418, 2.553, -2.203], [-0.896, 2.181, -0.991], [0.732, 2.289, 0.874], [2.089, 2.664, -0.288], [-1.235, -0.302, -1.653], [-2.41, -2.238, -0.649]],
 "forces": [[-0.21, -0.054, -0.181], [-0.659, -1.282, 0.817], [-5.061, -8.113, 4.043], [12.969, 10.636, 2.237], [-3.442, 0.127, -4.117], [0.428, -0.066, 0.51], [-0.093, -0.036, 0.08], [-0.048, -0.006, 0.05], [-1.233, 0.223, -1.708], [-0.02, 0.154, -0.256], [0.228, 0.376, -0.203], [-2.74, -1.727, -1.17], [-0.012, -0.07, 0.033], [-0.002, -0.05, -0.011], [0.002, 0.015, -0.003], [0.034, -0.038, -0.033], [0.009, -0.015, -0.002], [-0.162, -0.089, -0.093], [0.01, 0.015, 0.006]]}

Bond to hydrogen, length, relaxed length, force on H away from its neighbour:
C3–H11 1.080 1.080 -0.218
C4–H12 1.404 1.080 -3.441
C6–H13 1.081 1.081 -0.004
C7–H14 1.078 1.078 -0.011
C7–H15 1.080 1.080 -0.002
C8–H16 1.080 1.080 -0.047
C8–H17 1.078 1.078 0.002
C9–H18 1.080 1.080 0.091
C10–H19 1.079 1.079 -0.017